**Computed proton affinities (gas phase, 298.15 K, from a machine-learned potential, ±0.4 kcal/mol)**

CC(O)CC[N+](=O)[O-]

{"ion_formed": "CC([OH2+])CC[N+](=O)[O-]", "atom": "O", "proton_affinity_kcal_per_mol": 199.9}

C#CCOC(C)=O

{"ion_formed": "C#CCOC(C)=[OH+]", "atom": "O", "proton_affinity_kcal_per_mol": 195.3}
{"ion_formed": "C#CC[OH+]C(C)=O", "atom": "O", "proton_affinity_kcal_per_mol": 177.7}

C#CC(=S)CSC

{"ion_formed": "C#CC(=[SH+])CSC", "atom": "S", "proton_affinity_kcal_per_mol": 202.7}
{"ion_formed": "C#CC(=S)C[SH+]C", "atom": "S", "proton_affinity_kcal_per_mol": 202.0}